## Computed reaction enthalpies from bond strengths (isolated molecules, 298.15 K, bond dissociation enthalpies in kcal/mol, machine-learned potential, ±0.5 kcal/mol)

CC1CCC(F)C1 + BrBr (bromine) → CBr (bromomethane) + FC1CCC(Br)C1; broken C-C in CC1CCC(F)C1 86.8, Br-Br in BrBr (bromine) 46.0; formed C-Br in CBr (bromomethane) 70.2, C-Br in FC1CCC(Br)C1 68.7; ΔH 132.8 - 138.9 = -6.1 kcal/mol